Conformers of CC(C)N[C@H](S)C(=O)O (calculated, gas phase, atoms numbered as in the SMILES, hydrogens last, ±0.4 kJ/mol):

| conformer | shape | relative energy (kJ/mol) |
| --- | --- | --- |
| 1 | C1-C2-N4-C5 -67°; C2-N4-C5-S6 -60°; N4-C5-S6-H19 -65°; N4-C5-C7-O8 -130°; C5-C7-O9-H20 180° | 0.00 |
| 2 | C1-C2-N4-C5 -75°; C2-N4-C5-S6 -74°; N4-C5-S6-H19 -147°; N4-C5-C7-O8 159°; C5-C7-O9-H20 6°; hydrogen bond O9-H···N4 1.94 Å | 0.50 |
| 3 | C1-C2-N4-C5 -167°; C2-N4-C5-S6 -177°; N4-C5-S6-H19 -70°; N4-C5-C7-O8 39°; C5-C7-O9-H20 -177° | 4.27 |
| 4 | C1-C2-N4-C5 -68°; C2-N4-C5-S6 -63°; N4-C5-S6-H19 97°; N4-C5-C7-O8 -126°; C5-C7-O9-H20 180° | 5.10 |
| 5 | C1-C2-N4-C5 -176°; C2-N4-C5-S6 39°; N4-C5-S6-H19 58°; N4-C5-C7-O8 152°; C5-C7-O9-H20 10°; hydrogen bond O9-H···N4 1.99 Å | 7.65 |